# Calculated conformers (isolated molecules, atoms numbered as in the SMILES, hydrogens last, machine-learned potential, ±0.4 kJ/mol)

## COc1ccc(/C=C/C=N/C(F)F)cc1

| conformer | shape | ΔE (kJ/mol) |
| --- | --- | --- |
| 1 | C1-O2-C3-C4 0°; C5-C6-C7-C8 179°; C7-C8-C9-N10 180°; C9-N10-C11-F12 11° | 0.00 |
| 2 | C1-O2-C3-C4 0°; C5-C6-C7-C8 -1°; C7-C8-C9-N10 -179°; C9-N10-C11-F12 128° | 0.67 |
| 3 | C1-O2-C3-C4 -180°; C5-C6-C7-C8 2°; C7-C8-C9-N10 2°; C9-N10-C11-F12 10° | 10.56 |

## COc1ccc(/C=C\C=N\C(F)F)cc1

| conformer | shape | ΔE (kJ/mol) |
| --- | --- | --- |
| 1 | C1-O2-C3-C4 1°; C5-C6-C7-C8 -40°; C7-C8-C9-N10 173°; C9-N10-C11-F12 129° | 0.00 |
| 2 | C1-O2-C3-C4 179°; C5-C6-C7-C8 -142°; C7-C8-C9-N10 -175°; C9-N10-C11-F12 5° | 1.08 |
| 3 | C1-O2-C3-C4 178°; C5-C6-C7-C8 38°; C7-C8-C9-N10 -175°; C9-N10-C11-F12 5° | 1.52 |

## COc1ccc(/C=C/C=N/[C@@H]2CO2)cc1

| conformer | shape | ΔE (kJ/mol) |
| --- | --- | --- |
| 1 | C1-O2-C3-C4 -180°; C5-C6-C7-C8 0°; C7-C8-C9-N10 -180°; C9-N10-C11-C12 78° | 0.00 |
| 2 | C1-O2-C3-C4 180°; C5-C6-C7-C8 179°; C7-C8-C9-N10 -180°; C9-N10-C11-C12 77° | 0.76 |
| 3 | C1-O2-C3-C4 -179°; C5-C6-C7-C8 8°; C7-C8-C9-N10 -178°; C9-N10-C11-C12 -149° | 5.87 |

## COc1ccc(/C=C\C=N/N(C)C)cc1

| conformer | shape | ΔE (kJ/mol) |
| --- | --- | --- |
| 1 | C1-O2-C3-C4 -1°; C5-C6-C7-C8 33°; C7-C8-C9-N10 -165°; C9-N10-N11-C12 74° | 0.00 |
| 2 | C1-O2-C3-C4 0°; C5-C6-C7-C8 149°; C7-C8-C9-N10 166°; C9-N10-N11-C12 167° | 0.44 |
| 3 | C1-O2-C3-C4 -180°; C5-C6-C7-C8 139°; C7-C8-C9-N10 -178°; C9-N10-N11-C12 -158° | 7.33 |

## COc1ccc(/C=C\C=N\N(C)C)cc1

| conformer | shape | ΔE (kJ/mol) |
| --- | --- | --- |
| 1 | C1-O2-C3-C4 -1°; C5-C6-C7-C8 141°; C7-C8-C9-N10 178°; C9-N10-N11-C12 154° | 0.00 |
| 2 | C1-O2-C3-C4 0°; C5-C6-C7-C8 39°; C7-C8-C9-N10 -175°; C9-N10-N11-C12 -17° | 0.17 |
| 3 | C1-O2-C3-C4 0°; C5-C6-C7-C8 144°; C7-C8-C9-N10 176°; C9-N10-N11-C12 -154° | 0.27 |
| 4 | C1-O2-C3-C4 180°; C5-C6-C7-C8 143°; C7-C8-C9-N10 176°; C9-N10-N11-C12 -154° | 0.33 |